## Computed torsional profiles (isolated molecules, the rest relaxed at each angle, atoms numbered as in the SMILES, hydrogens last, ±0.1 kcal/mol)

### S=C[C@@H]1CO1

| S1-C2-C3-C4 angle (degrees) | torsional energy (kcal/mol) |
| --- | --- |
| 0 | 3.3 |
| 30 | 2.3 |
| 60 | 2.1 |
| 90 | 3.3 |
| 120 | 5.7 |
| 150 | 5.2 |
| 180 | 1.8 |
| 210 | 0.0 |
| 240 | 0.6 |
| 270 | 2.9 |
| 300 | 3.9 |
| 330 | 3.7 |

### O=C1CCC[C@@H]1OC(F)(F)F

| C6-O7-C8-F9 angle (degrees) | torsional energy (kcal/mol) |
| --- | --- |
| 0 | 2.1 |
| 30 | 1.2 |
| 60 | 0.0 |
| 90 | 0.6 |
| 120 | 2.1 |
| 150 | 1.3 |
| 180 | 0.0 |
| 210 | 0.7 |
| 240 | 2.1 |
| 270 | 1.2 |
| 300 | 0.0 |
| 330 | 0.7 |